Enthalpies of isomers of C21H31N3, computed (gas phase, 298.15 K, machine-learned potential, ±0.04 eV)

isomer,relative enthalpy (eV)
CC(C)(C)[C@H]1C[C@H]2CCC[C@@]2(CCCc2ccc3[nH]nnc3c2)C1,0.000
c1cc2c(c(/N=N/[C@H]3CCCCN3)c1)C[C@H]1CCCCCC[C@H]1C2,0.805
C=C[C@H]1CNC[C@H]2CC[C@H](/N=N/c3ccccc3C(C)C)C[C@H]2C1,1.518